## Geometry (calculated, isolated molecules, Å, at the energy minimum)

26
C10H14O2
C -1.471 -1.076 -1.370
C 1.379 0.090 0.724
H -3.523 -1.445 -1.839
C -0.620 -2.308 -1.367
H -1.716 1.252 -0.269
C -2.779 1.189 -0.084
H -1.247 -0.343 -2.136
H 0.143 -2.406 -2.126
C 3.068 1.358 1.729
H -1.078 -3.236 -1.057
H -3.038 -1.986 -0.255
H -4.540 0.075 -0.153
H 1.042 -0.058 1.738
H -0.776 -1.474 0.679
H 4.043 2.931 0.676
C 4.288 2.165 1.408
C 0.802 -0.412 -0.363
C -2.917 -1.166 -0.971
O 2.514 0.873 0.588
C -3.477 0.090 -0.369
H 1.232 -0.197 -1.335
H -3.261 2.052 0.352
C -0.408 -1.246 -0.313
H 5.043 1.516 0.969
H 4.669 2.615 2.317
O 2.630 1.149 2.827

Structure: C=CC[C@@H]1C[C@H]1/C=C/OC(C)=O

22
C8H11NO2
C -0.474 -0.209 1.136
C 1.552 -0.152 -0.464
C -0.146 0.124 -2.325
C 1.953 -0.943 0.735
O -3.063 -0.937 1.586
C -0.369 1.403 -2.030
C -1.289 0.510 1.904
C 0.769 -0.799 -1.574
H 1.474 -1.248 -2.280
H 0.112 1.887 -1.191
H 1.253 1.064 1.361
H -0.660 -0.316 -3.172
N -2.662 0.091 2.113
H 1.591 -1.959 0.801
O -3.340 0.823 2.826
H -1.048 1.998 -2.623
H 2.920 -0.771 1.182
H -0.878 -1.108 0.688
H 2.255 0.603 -0.792
C 0.918 0.155 0.882
H 0.186 -1.639 -1.185
H -1.054 1.423 2.423

Structure: C=CC[C@@H]1C[C@@H]1/C=C/[N+](=O)[O-]

22
C8H11NO2
H -1.802 -1.826 0.479
H 1.901 -1.931 0.751
H 0.334 -2.492 1.494
H 1.163 3.297 2.165
O -0.550 -0.337 -2.898
H 2.261 0.492 0.375
H 0.290 4.089 0.742
H 1.867 0.997 2.013
C -1.296 -1.427 -0.394
H 0.406 2.005 -0.509
N -1.644 -0.876 -2.778
O -2.446 -1.030 -3.692
C 0.754 3.211 1.166
H -0.401 -0.133 1.767
H 0.662 -0.751 -1.053
C 0.856 -1.730 0.935
C 0.097 -1.044 -0.185
C -2.067 -1.371 -1.484
C 0.827 2.067 0.489
H -3.088 -1.708 -1.512
C 0.436 -0.313 1.103
C 1.441 0.810 1.025

Structure: C=CC[C@@H]1C[C@H]1/C=C\[N+](=O)[O-]